Reaction enthalpies from bond strengths, computed (isolated molecules, 298.15 K, bond dissociation enthalpies in kJ/mol, ±2 kJ/mol):

CC1CCCC1C(F)(F)F + hydrogen bromide (Br) → CC1CC(Br)CC1C(F)(F)F + hydrogen ([H][H]); broken C-H in CC1CCCC1C(F)(F)F 403, Br-H in hydrogen bromide (Br) 365; formed C-Br in CC1CC(Br)CC1C(F)(F)F 286, H-H in hydrogen ([H][H]) 435; ΔH 768 - 721 = 47 kJ/mol